# Geometry, calculated (isolated molecules, Å, at the energy minimum)

## C[C@@H](Br)CC#N, C4H6BrN

Rotational constants (GHz): 6.688, 1.014, 0.911

12
C4H6BrN
H -0.309 -1.234 1.160
N 2.306 -1.604 -0.568
C -0.862 0.316 -1.062
H 0.914 -0.192 1.881
H -1.276 1.196 -1.546
Br -1.384 1.558 1.444
C -0.141 0.695 0.211
C 1.498 -1.133 0.112
H -1.674 -0.378 -0.848
H -0.162 -0.164 -1.747
H 0.624 1.444 0.025
C 0.467 -0.502 0.939

## CC(=O)Oc1ccc(CCO)o1, C8H10O4

Rotational constants (GHz): 2.451, 0.431, 0.405

22
C8H10O4
H 4.955 -1.563 -0.147
O -0.283 -0.010 -0.693
C -1.330 -0.731 1.137
C -2.546 2.110 -0.565
H -2.108 -0.938 1.851
H -3.557 0.247 -0.235
H 3.977 -1.516 -1.635
C 0.057 -1.098 1.240
O -2.613 2.523 0.787
H 0.555 -1.627 2.027
H -3.391 2.578 -1.065
C 0.615 -0.628 0.100
C -1.493 -0.085 -0.042
H -1.930 2.048 1.270
H -2.666 0.324 -1.759
O 2.794 -1.777 1.222
H -1.627 2.468 -1.038
C 4.133 -1.073 -0.654
C 2.892 -1.220 0.168
O 1.847 -0.610 -0.469
H 4.354 -0.017 -0.798
C -2.636 0.593 -0.702

## C=C[C@@H]1CC[C@H]1OC(C)=O, C8H12O2

Rotational constants (GHz): 2.231, 0.792, 0.644

22
C8H12O2
H -3.139 -0.126 2.033
H 2.085 2.308 1.711
H -4.046 -1.414 1.197
H 1.510 0.098 0.885
C 1.813 2.709 0.743
H 0.232 -1.887 -1.944
H 0.786 -2.160 -0.273
O -2.520 -1.181 -0.845
H -2.605 -1.794 2.167
C 1.868 -0.490 -1.182
C 1.381 1.912 -0.234
C 1.229 0.439 -0.113
C -0.111 -0.203 -0.493
H 2.847 -0.903 -0.955
H -0.622 0.349 -1.282
H 1.901 0.001 -2.154
C 0.636 -1.416 -1.054
O -0.999 -0.389 0.607
H 1.115 2.342 -1.195
H 1.905 3.776 0.602
C -3.063 -1.070 1.498
C -2.203 -0.900 0.282

## C=CCC1=CCC[C@@H]1CC#N, C10H13N

Rotational constants (GHz): 1.219, 0.929, 0.570

24
C10H13N
H -0.998 1.323 2.772
C 0.786 1.508 -1.788
C 0.806 0.895 1.699
C 1.532 0.750 -0.728
C -0.326 0.478 2.597
H 2.388 1.334 -0.385
N -2.699 -2.978 -0.590
H -0.593 -1.595 2.067
H 1.620 1.532 2.022
H 1.926 -0.173 -1.163
C -0.463 -1.616 -0.522
H 0.359 2.458 -1.481
H 0.320 -2.245 -0.097
C 0.605 1.083 -3.037
H 0.005 0.129 3.574
C -1.012 -0.628 1.779
C -0.627 -0.347 0.317
H -1.385 0.276 -0.170
H 1.019 0.141 -3.376
H -0.179 -1.369 -1.545
C -1.704 -2.390 -0.569
C 0.655 0.447 0.450
H 0.051 1.668 -3.756
H -2.088 -0.679 1.930